Electron affinities of radicals, calculated (isolated molecules, 298.15 K, machine-learned potential, ±2 kJ/mol)

radical	anion	electron affinity (kJ/mol)
[C]#CCNC(=O)CS(C)(=O)=O	[C-]#CCNC(=O)CS(C)(=O)=O	352.0
C#CC[N]C(=O)CS(C)(=O)=O	C#CC[N-]C(=O)CS(C)(=O)=O	347.9
C#CCNC(=O)[CH]S(C)(=O)=O	C#CCNC(=O)[CH-]S(C)(=O)=O	306.2
C#CCNC(=O)CS([CH2])(=O)=O	C#CCNC(=O)CS([CH2-])(=O)=O	264.2